Conformers, computed (gas phase, atoms numbered as in the SMILES, hydrogens last, ±0.1 kcal/mol)

C=C[C@H]1C[C@H]2[C@H](CCS1)CC[C@](F)(OC)C[C@@H]2B(O)OC(N)=O:

| conformer | shape | relative energy (kcal/mol) |
| --- | --- | --- |
| 1 | C1-C2-C3-C4 -157°; C11-C12-O14-C15 -178°; C16-C17-B18-O19 -71°; C17-B18-O19-H46 176°; C17-B18-O20-C21 -176°; hydrogen bond O19-H···O23 1.83 Å | 0.00 |
| 2 | C1-C2-C3-C4 119°; C11-C12-O14-C15 55°; C16-C17-B18-O19 -46°; C17-B18-O19-H46 -179°; C17-B18-O20-C21 178°; hydrogen bond O19-H···O23 1.83 Å | 1.33 |
| 3 | C1-C2-C3-C4 -152°; C11-C12-O14-C15 53°; C16-C17-B18-O19 -65°; C17-B18-O19-H46 177°; C17-B18-O20-C21 26° | 3.60 |
| 4 | C1-C2-C3-C4 -157°; C11-C12-O14-C15 -177°; C16-C17-B18-O19 -68°; C17-B18-O19-H46 176°; C17-B18-O20-C21 26° | 5.10 |
| 5 | C1-C2-C3-C4 -138°; C11-C12-O14-C15 53°; C16-C17-B18-O19 -72°; C17-B18-O19-H46 176°; C17-B18-O20-C21 27° | 6.36 |

C=C[C@H]1C[C@H]2[C@@H](CCS1)CC[C@](F)(OC)C[C@H]2B(O)OC(N)=O:

| conformer | shape | relative energy (kcal/mol) |
| --- | --- | --- |
| 1 | C1-C2-C3-C4 110°; C11-C12-O14-C15 52°; C16-C17-B18-O19 5°; C17-B18-O19-H46 178°; C17-B18-O20-C21 -173°; hydrogen bond O19-H···O23 1.83 Å | 0.00 |
| 2 | C1-C2-C3-C4 116°; C11-C12-O14-C15 60°; C16-C17-B18-O19 9°; C17-B18-O19-H46 178°; C17-B18-O20-C21 -175°; hydrogen bond O19-H···O23 1.83 Å | 0.90 |
| 3 | C1-C2-C3-C4 117°; C11-C12-O14-C15 176°; C16-C17-B18-O19 -158°; C17-B18-O19-H46 -178°; C17-B18-O20-C21 178°; hydrogen bond O19-H···O23 1.84 Å | 1.95 |
| 4 | C1-C2-C3-C4 -148°; C11-C12-O14-C15 52°; C16-C17-B18-O19 150°; C17-B18-O19-H46 176°; C17-B18-O20-C21 -176°; hydrogen bond O19-H···O23 1.82 Å | 2.23 |
| 5 | C1-C2-C3-C4 -146°; C11-C12-O14-C15 51°; C16-C17-B18-O19 34°; C17-B18-O19-H46 180°; C17-B18-O20-C21 -8° | 8.13 |